Electron affinities of radicals, computed (gas phase, 298.15 K, ±0.5 kcal/mol)

radical	anion	electron affinity (kcal/mol)
[NH]c1c[nH]c(-c2ccccc2)n1	[NH-]c1c[nH]c(-c2ccccc2)n1	28.2
C=CC(OC=C[NH])C(F)F	C=CC(OC=C[NH-])C(F)F	32.8
NC1=C[N]C(c2ccccc2)=N1	Nc1c[n-]c(-c2ccccc2)n1	48.4
CN(C)CC(Br)C[O]	CN(C)CC(Br)C[O-]	54.9